Computed proton affinities (gas phase, 298.15 K, ±0.6 kcal/mol)

COCC1CCC(Oc2ccccc2)C1

ion formed: atom | proton affinity (kcal/mol)
COCC1CCC([OH+]c2ccccc2)C1: O | 218.9
C[OH+]CC1CCC(Oc2ccccc2)C1: O | 216.7

COCC1CCC(c2ccco2)C1

C[OH+]CC1CCC(c2ccco2)C1: O | 209.9

COc1ccc(C2CCC(C(C)=O)C2)cc1

COc1ccc(C2CCC(C(C)=[OH+])C2)cc1: O | 204.2
C[OH+]c1ccc(C2CCC(C(C)=O)C2)cc1: O | 194.1

COc1ccc(C2CCC(CC#N)C2)cc1

C[OH+]c1ccc(C2CCC(CC#N)C2)cc1: O | 197.7
COc1ccc(C2CCC(CC#[NH+])C2)cc1: N | 193.6

COc1ccc(C2CCC(c3cccs3)C2)cc1

C[OH+]c1ccc(C2CCC(c3cccs3)C2)cc1: O | 191.2

CP(C)C1CCC(C#N)C1

C[PH+](C)C1CCC(C#N)C1: P | 229.6
CP(C)C1CCC(C#[NH+])C1: N | 195.4

CP(C)C1CCC(C=O)C1

C[PH+](C)C1CCC(C=O)C1: P | 234.5

CP(C)C1CCC(CN)C1

C[PH+](C)C1CCC(CN)C1: P | 238.3
CP(C)C1CCC(C[NH3+])C1: N | 224.7

CP(C)C1CCC(Cc2ccccc2)C1

C[PH+](C)C1CCC(Cc2ccccc2)C1: P | 234.8

CP(C)C1CCCC1

C[PH+](C)C1CCCC1: P | 233.4

CS(=O)(=O)C1CCC(Br)C1

CS(=O)(=[OH+])C1CCC(Br)C1: O | 200.8

CS(=O)(=O)C1CCC(C2CC2)C1

CS(=O)(=[OH+])C1CCC(C2CC2)C1: O | 202.0